Computed proton affinities (gas phase, 298.15 K, from a machine-learned potential, ±0.5 kcal/mol):

CSC(=O)CBr

ion formed: atom, proton affinity (kcal/mol)
CSC(=[OH+])CBr: O, 197.7
C[SH+]C(=O)CBr: S, 184.9

CSc1ccc(Br)s1

C[SH+]c1ccc(Br)s1: S, 195.6

CC(=O)OCSC(C)=O

CC(=O)OCSC(C)=[OH+]: O, 207.9
CC(=O)SCOC(C)=[OH+]: O, 207.4
CC(=O)OC[SH+]C(C)=O: S, 187.2